Isomers of C4H9NS2, calculated (gas phase, 298.15 K, ±0.17 kcal/mol)

{"isomer": "C/N=C(\\S)CSC", "relative_enthalpy_kcal_per_mol": 0.0}
{"isomer": "C/N=C(/S)CSC", "relative_enthalpy_kcal_per_mol": 5.1}